# Geometry, computed (gas phase, Å, at the energy minimum)

## CC(=O)Nc1cc2ccc(C=O)cc2o1, C11H9NO3

Rotational constants (GHz): 2.603, 0.251, 0.229

24
CC(=O)Nc1cc2ccc(C=O)cc2o1
C -1.158 1.795 4.421
C -0.853 1.845 2.947
O -0.808 2.876 2.313
N -0.609 0.620 2.366
C -0.284 0.444 1.038
C -0.120 1.283 -0.014
C 0.214 0.425 -1.120
C 0.505 0.626 -2.475
C 0.785 -0.479 -3.258
C 0.781 -1.776 -2.718
C 1.081 -2.939 -3.572
O 1.341 -2.878 -4.753
C 0.494 -1.997 -1.371
C 0.219 -0.878 -0.615
O -0.088 -0.869 0.721
H -0.293 2.171 4.965
H -1.391 0.794 4.776
H -1.994 2.459 4.621
H -0.658 -0.213 2.925
H -0.227 2.349 0.014
H 0.508 1.620 -2.898
H 1.015 -0.372 -4.309
H 1.053 -3.914 -3.052
H 0.487 -2.993 -0.949

## CC(=O)Nc1ccc2cc(C(C)(C)C)oc2c1, C14H17NO2

Rotational constants (GHz): 1.186, 0.214, 0.189

34
CC(=O)Nc1ccc2cc(C(C)(C)C)oc2c1
C 5.267 -2.555 -1.747
C 3.893 -2.177 -1.247
O 3.031 -3.009 -1.039
N 3.711 -0.831 -1.084
C 2.547 -0.141 -0.697
C 2.658 1.259 -0.595
C 1.584 2.049 -0.226
C 0.364 1.428 0.049
C -0.953 1.852 0.449
C -1.703 0.728 0.545
C -3.131 0.476 0.911
C -3.185 -0.434 2.141
C -3.813 1.804 1.222
C -3.842 -0.207 -0.262
O -0.965 -0.394 0.235
C 0.291 0.039 -0.065
C 1.342 -0.786 -0.428
H 5.235 -2.629 -2.833
H 5.524 -3.530 -1.346
H 6.033 -1.832 -1.470
H 4.504 -0.249 -1.283
H 3.611 1.724 -0.812
H 1.697 3.121 -0.155
H -1.290 2.855 0.640
H -2.691 -1.384 1.943
H -4.223 -0.633 2.409
H -2.694 0.037 2.993
H -4.853 1.624 1.496
H -3.326 2.312 2.054
H -3.801 2.466 0.356
H -3.825 0.428 -1.147
H -4.881 -0.405 0.003
H -3.362 -1.153 -0.508
H 1.246 -1.855 -0.499

## CC(=O)Nc1ccc2cc(C(C)=O)oc2c1, C12H11NO3

Rotational constants (GHz): 1.396, 0.245, 0.209

27
CC(=O)Nc1ccc2cc(C(C)=O)oc2c1
C 2.855 -3.908 1.573
C 2.231 -2.721 0.877
O 2.671 -2.269 -0.161
N 1.117 -2.232 1.509
C 0.280 -1.177 1.114
C -0.828 -0.914 1.952
C -1.720 0.102 1.681
C -1.510 0.884 0.539
C -2.164 1.996 -0.083
C -1.433 2.287 -1.190
C -1.621 3.329 -2.213
C -0.617 3.387 -3.329
O -2.560 4.095 -2.123
O -0.354 1.443 -1.327
C -0.408 0.593 -0.269
C 0.510 -0.419 -0.028
H 2.343 -4.816 1.256
H 2.788 -3.834 2.657
H 3.895 -3.975 1.273
H 0.857 -2.689 2.366
H -0.974 -1.533 2.828
H -2.559 0.282 2.338
H -3.049 2.522 0.226
H -0.880 4.197 -4.001
H -0.601 2.439 -3.866
H 0.383 3.539 -2.923
H 1.348 -0.609 -0.675